# Reaction enthalpies from bond strengths, calculated (gas phase, 298.15 K, bond dissociation enthalpies in kJ/mol, from a machine-learned potential, ±3 kJ/mol)

COC(=O)OCc1ccc(C(F)(F)F)cc1 + C (methane) → COC(=O)OCc1ccc(C)cc1 + FC(F)F (fluoroform)
Broken: C-C in COC(=O)OCc1ccc(C(F)(F)F)cc1 462.1, C-H in C (methane) 438.0
Formed: C-C in COC(=O)OCc1ccc(C)cc1 432.4, C-H in FC(F)F (fluoroform) 446.1
ΔH = 900.1 - 878.5 = 21.6 kJ/mol